Reaction enthalpies from bond strengths, calculated (isolated molecules, 298.15 K, bond dissociation enthalpies in kJ/mol, from a machine-learned potential, ±2 kJ/mol)

BrCNCc1ccccc1 + hydrogen fluoride (F) -> FCNCc1ccccc1 + hydrogen bromide (Br)
Broken: C-Br in BrCNCc1ccccc1 290, F-H in hydrogen fluoride (F) 570
Formed: C-F in FCNCc1ccccc1 470, Br-H in hydrogen bromide (Br) 365
ΔH = 860 - 835 = 25 kJ/mol

CSC(O)CC(F)(F)F + ammonia (N) -> NC(O)CC(F)(F)F + methanethiol (CS)
Broken: C-S in CSC(O)CC(F)(F)F 290, N-H in ammonia (N) 449
Formed: C-N in NC(O)CC(F)(F)F 370, S-H in methanethiol (CS) 360
ΔH = 739 - 730 = 9 kJ/mol

CC(=O)CC=NCC1CC1 + hydrogen chloride (Cl) -> chloromethane (CCl) + O=CCC=NCC1CC1
Broken: C-C in CC(=O)CC=NCC1CC1 355, Cl-H in hydrogen chloride (Cl) 431
Formed: C-Cl in chloromethane (CCl) 350, C-H in O=CCC=NCC1CC1 373
ΔH = 786 - 723 = 63 kJ/mol